**Geometry and vibrations of C#CN1CCO[C@H](NC(C)=O)C1, C8H12N2O2 (calculated, gas phase, Å, at the energy minimum)**

24
C#CN1CCO[C@H](NC(C)=O)C1
H 1.158 2.685 -1.013
H 1.457 -1.729 3.914
N 0.227 -0.301 1.237
H 0.805 0.854 -2.743
C 0.089 1.073 -1.953
C -1.430 -1.646 -3.423
C -0.714 0.657 0.732
C -1.481 0.052 -0.430
H -1.376 0.931 1.548
C 0.573 -0.353 2.560
O 0.079 0.381 3.392
H 0.649 -0.940 0.585
H -1.779 -2.274 -4.203
H -1.931 -0.894 -0.141
C 1.625 -1.380 2.900
H 2.603 -0.902 2.860
H 1.632 1.072 -0.458
N -0.533 -0.186 -1.523
O -0.106 1.873 0.326
C 0.786 1.696 -0.762
C -1.015 -0.949 -2.530
H -2.268 0.747 -0.743
H 1.622 -2.222 2.212
H -0.673 1.756 -2.345

Harmonic vibrations (cm^-1): 40, 53, 63, 87, 125, 149, 218, 248, 292, 359, 384, 438, 461, 494, 516, 529, 559, 565, 616, 667, 671, 710, 790, 869, 907, 934, 990, 1012, 1048, 1056, 1060, 1113, 1145, 1168, 1189, 1197, 1250, 1258, 1302, 1334, 1356, 1371, 1394, 1406, 1415, 1426, 1477, 1490, 1497, 1502, 1507, 1536, 1765, 2192, 3000, 3014, 3027, 3055, 3114, 3122, 3124, 3130, 3137, 3166, 3471, 3634
Zero-point energy: 5.405 eV
Entropy at 298.15 K (vibrations below 60 cm^-1 counted as 60): 459.2 J/(mol K)
Rotational constants (GHz): 1.713, 0.559, 0.491